**Conformers, computed (gas phase, atoms numbered as in the SMILES, hydrogens last, from a machine-learned potential, ±0.004 eV)**

**C=C[C@@H](OC(=O)CC)C(C)=O**

conformer: shape, ΔE (eV)
1: C1-C2-C3-O4 131°; C2-C3-O4-C5 -178°; C3-O4-C5-O6 5°; O4-C5-C7-C8 -178°; C2-C3-C9-C10 89°, 0.000
2: C1-C2-C3-O4 -2°; C2-C3-O4-C5 -169°; C3-O4-C5-O6 -3°; O4-C5-C7-C8 -179°; C2-C3-C9-C10 -99°, 0.016
3: C1-C2-C3-O4 130°; C2-C3-O4-C5 -178°; C3-O4-C5-O6 5°; O4-C5-C7-C8 83°; C2-C3-C9-C10 90°, 0.021
4: C1-C2-C3-O4 130°; C2-C3-O4-C5 -177°; C3-O4-C5-O6 5°; O4-C5-C7-C8 93°; C2-C3-C9-C10 90°, 0.021
5: C1-C2-C3-O4 -8°; C2-C3-O4-C5 -173°; C3-O4-C5-O6 5°; O4-C5-C7-C8 -179°; C2-C3-C9-C10 79°, 0.037

**C=C[C@@H](OC(=O)CC)C(F)(F)F**

1: C1-C2-C3-O4 116°; C2-C3-O4-C5 -91°; C3-O4-C5-O6 -2°; O4-C5-C7-C8 -177°; C2-C3-C9-F10 -59°, 0.000
2: C1-C2-C3-O4 129°; C2-C3-O4-C5 -129°; C3-O4-C5-O6 2°; O4-C5-C7-C8 179°; C2-C3-C9-F10 -56°, 0.011
3: C1-C2-C3-O4 4°; C2-C3-O4-C5 -127°; C3-O4-C5-O6 2°; O4-C5-C7-C8 180°; C2-C3-C9-F10 179°, 0.012
4: C1-C2-C3-O4 126°; C2-C3-O4-C5 -130°; C3-O4-C5-O6 2°; O4-C5-C7-C8 59°; C2-C3-C9-F10 -56°, 0.044
5: C1-C2-C3-O4 3°; C2-C3-O4-C5 -131°; C3-O4-C5-O6 3°; O4-C5-C7-C8 59°; C2-C3-C9-F10 -60°, 0.045